Distorted molecules: computed positions (Å) and forces (eV/Å, ±0.009); atoms in the order of the SMILES, hydrogens last

OCCc1cc(Oc2ccccc2)no1

Energy above the relaxed shape: 7.944 eV

atom	x (Å)	y (Å)	z (Å)	Fx (eV/Å)	Fy (eV/Å)	Fz (eV/Å)
O1	0.185	4.062	2.064	-1.145	1.740	1.083
C2	-0.894	4.200	1.163	19.966	7.188	-6.464
C3	-0.341	3.769	-0.200	-3.451	1.312	-3.139
C4	-0.257	2.384	-0.412	0.898	-3.882	2.038
C5	-0.903	1.434	-1.134	2.693	0.203	0.912
C6	-0.221	0.184	-0.643	-13.581	-1.204	-15.009
O7	-0.815	-1.079	-1.155	2.801	2.367	0.956
C8	-0.060	-2.153	-0.717	-2.945	-3.406	2.137
C9	-0.983	-3.215	-0.003	2.268	5.495	-3.097
C10	-0.320	-4.315	0.334	-3.129	-0.026	0.126
C11	0.954	-4.468	-0.017	1.349	-9.614	5.003
C12	1.757	-3.603	-0.440	9.098	3.230	-2.636
C13	1.305	-2.379	-0.811	-1.749	3.725	-1.814
N14	0.401	0.266	0.269	11.353	2.601	15.064
O15	0.603	1.775	0.608	-2.049	-2.302	-3.058
H16	0.562	3.211	2.126	0.041	-1.643	-0.254
H17	-0.912	5.288	0.949	-0.207	-0.208	0.734
H18	-1.679	4.004	1.338	-18.138	-5.940	4.888
H19	0.543	4.230	-0.437	2.601	1.066	0.467
H20	-0.851	4.102	-1.216	-0.263	-0.104	2.263
H21	-1.482	1.645	-1.996	-0.534	-0.313	-0.472
H22	-2.004	-2.849	0.085	0.151	-0.707	0.330
H23	-0.860	-5.065	0.798	-0.652	-1.601	0.949
H24	1.471	-5.479	0.490	-1.386	2.446	-1.747
H25	3.016	-3.807	-0.523	-3.926	0.478	0.220
H26	1.888	-1.557	-1.275	-0.064	-0.899	0.521

O=C(COS(=O)(=O)O)NCCc1ccccc1

Energy above the relaxed shape: 0.294 eV

atom	x (Å)	y (Å)	z (Å)	Fx (eV/Å)	Fy (eV/Å)	Fz (eV/Å)
O1	-2.092	0.423	-1.793	0.001	0.013	-0.022
C2	-1.764	0.125	-0.645	-0.015	-0.011	0.027
C3	-1.124	1.142	0.287	0.017	0.019	-0.031
O4	-1.480	2.470	-0.076	-0.003	-0.022	0.018
S5	-0.681	3.185	-1.260	0.002	0.078	0.022
O6	-0.755	4.569	-1.005	-0.006	-0.036	-0.010
O7	0.570	2.523	-1.391	0.022	-0.027	-0.009
O8	-1.590	2.875	-2.469	-0.011	-0.001	-0.009
N9	-1.972	-1.122	-0.187	0.008	-0.010	-0.001
C10	-1.539	-1.729	1.060	-0.005	0.020	-0.012
C11	-0.213	-2.484	0.926	0.002	0.000	0.047
C12	0.919	-1.548	0.612	0.208	0.215	-0.014
C13	1.252	-1.247	-0.708	0.032	0.021	-0.034
C14	2.204	-0.275	-0.996	-0.042	-0.048	0.364
C15	2.844	0.400	0.038	0.244	0.263	1.644
C16	2.577	0.131	1.423	-3.296	-3.381	-5.272
C17	1.578	-0.877	1.642	1.157	1.170	0.540
H18	-1.481	1.025	1.306	-0.010	-0.002	0.014
H19	-0.041	1.013	0.264	0.000	0.001	0.007
H20	-1.831	1.909	-2.397	-0.005	-0.006	-0.005
H21	-2.343	-1.738	-0.895	0.000	0.003	0.002
H22	-1.445	-0.955	1.819	0.003	-0.004	0.004
H23	-2.327	-2.407	1.386	0.000	-0.008	0.001
H24	-0.313	-3.241	0.146	0.012	0.014	0.006
H25	-0.027	-3.006	1.866	0.000	-0.001	-0.004
H26	0.750	-1.762	-1.518	-0.010	-0.009	-0.003
H27	2.429	-0.027	-2.022	0.026	0.032	0.014
H28	3.567	1.170	-0.186	0.025	0.022	-0.163
H29	3.037	0.605	2.166	1.764	1.820	2.852
H30	1.335	-1.109	2.671	-0.126	-0.119	0.030

C#CC[C@H]1CC[C@@H]1COC

Energy above the relaxed shape: 1.622 eV

atom	x (Å)	y (Å)	z (Å)	Fx (eV/Å)	Fy (eV/Å)	Fz (eV/Å)
C1	-1.323	-1.718	3.197	0.588	-1.978	1.674
C2	-1.545	-0.846	2.405	-0.324	1.270	-1.271
C3	-1.750	0.213	1.351	5.115	1.103	5.722
C4	-0.395	0.632	0.748	-2.697	0.392	-0.714
C5	0.727	1.159	1.562	1.983	-5.393	1.311
C6	1.730	0.417	0.553	-3.947	3.443	-2.693
C7	0.450	-0.408	0.104	1.805	0.269	-2.686
C8	0.267	-0.758	-1.454	2.342	2.023	3.289
O9	0.301	0.521	-2.094	0.388	-1.344	-0.812
C10	0.232	0.323	-3.492	-1.665	-3.125	0.227
H11	-1.093	-2.544	3.909	-0.432	1.390	-1.121
H12	-2.130	1.090	1.844	-0.532	0.327	0.182
H13	-2.383	-0.134	0.719	-3.977	-1.973	-4.435
H14	-0.684	1.410	0.049	0.242	0.015	-0.597
H15	0.834	0.543	2.517	-0.374	0.909	-0.861
H16	0.862	2.129	1.779	0.248	3.443	0.474
H17	2.538	-0.076	0.861	2.981	-1.992	1.657
H18	2.054	1.136	-0.263	-0.497	-0.825	0.801
H19	0.496	-1.329	0.607	-0.380	-1.226	1.002
H20	1.124	-1.441	-1.684	-0.643	0.676	-0.435
H21	-0.653	-1.251	-1.551	-1.447	-0.682	-0.656
H22	1.003	-0.350	-3.918	0.214	0.650	0.500
H23	-0.720	-0.284	-3.719	0.922	1.019	0.154
H24	0.180	1.231	-3.993	0.088	1.608	-0.712